A relaxed molecule: calculated positions (Å); atoms in the order of the SMILES, hydrogens last

CO/C=C\C(C=O)C=O

Bonds of each atom but hydrogen, with their lengths:
C1: O2 1.420, H10 1.084, H11 1.091, H12 1.090
O2: C1 1.420, C3 1.360
C3: O2 1.360, C4 1.332, H13 1.082
C4: C3 1.332, C5 1.492, H14 1.079
C5: C4 1.492, C6 1.526, C8 1.519, H15 1.096
C6: C5 1.526, O7 1.205, H16 1.103
O7: C6 1.205
C8: C5 1.519, O9 1.205, H17 1.101
O9: C8 1.205

C3=C4 Z: O2 and C5 on the same side

atom x y z
C1 0.012 -1.419 -2.536
O2 -0.168 -0.606 -1.386
C3 0.989 -0.201 -0.798
C4 0.962 0.516 0.324
C5 -0.325 0.874 0.988
C6 -1.165 -0.338 1.381
O7 -2.291 -0.237 1.798
C8 -0.143 1.725 2.233
O9 0.921 2.145 2.611
H10 -0.979 -1.664 -2.901
H11 0.544 -2.337 -2.282
H12 0.561 -0.879 -3.308
H13 1.907 -0.488 -1.294
H14 1.889 0.841 0.771
H15 -0.976 1.457 0.327
H16 -0.662 -1.315 1.290
H17 -1.075 1.931 2.781